Calculated positions (Å), a molecule relaxed and distorted. Atoms in the order of the SMILES, hydrogens last

CC#C[C@H](Br)CCc1ccc([N+](=O)[O-])cc1:

Relaxed:
atom  x (Å)   y (Å)   z (Å)
C1    0.214   4.855   2.257
C2    -0.229  3.569   1.731
C3    -0.607  2.514   1.285
C4    -1.025  1.220   0.786
Br5   -2.957  1.275   0.385
C6    -0.727  0.093   1.766
C7    -1.053  -1.303  1.233
C8    -0.318  -1.613  -0.042
C9    -0.979  -1.595  -1.270
C10   -0.294  -1.838  -2.455
C11   1.065   -2.096  -2.391
N12   1.800   -2.351  -3.635
O13   1.163   -2.355  -4.679
O14   3.004   -2.544  -3.553
C15   1.757   -2.123  -1.189
C16   1.054   -1.880  -0.019
H17   0.818   4.717   3.151
H18   0.810   5.388   1.520
H19   -0.643  5.474   2.518
H20   -0.576  1.019   -0.185
H21   -1.270  0.279   2.692
H22   0.340   0.159   1.995
H23   -2.126  -1.389  1.069
H24   -0.781  -2.031  1.998
H25   -2.039  -1.381  -1.300
H26   -0.792  -1.827  -3.412
H27   2.814   -2.333  -1.187
H28   1.577   -1.903  0.929

6.728 eV higher:
atom  x (Å)   y (Å)   z (Å)
C1    0.217   4.782   2.261
C2    -0.206  3.451   1.652
C3    -0.641  2.565   1.343
C4    -1.070  1.257   0.881
Br5   -2.870  1.426   0.525
C6    -0.826  0.228   1.733
C7    -1.058  -1.315  1.276
C8    -0.340  -1.567  -0.095
C9    -0.885  -1.545  -1.285
C10   -0.322  -1.673  -2.393
C11   1.003   -2.079  -2.364
N12   1.759   -2.437  -3.650
O13   1.081   -2.234  -4.587
O14   3.009   -2.511  -3.607
C15   1.859   -2.101  -1.274
C16   1.083   -1.900  -0.016
H17   0.861   4.782   3.084
H18   0.904   5.359   1.446
H19   -0.517  5.501   2.469
H20   -0.630  0.973   -0.205
H21   -1.278  0.271   2.689
H22   0.219   0.272   1.898
H23   -2.180  -1.410  1.047
H24   -0.793  -2.021  1.913
H25   -1.988  -1.441  -1.357
H26   -0.921  -1.933  -3.489
H27   2.847   -2.263  -1.141
H28   1.591   -1.956  0.979